# Interaction energies of COCC#N and C=C, C···C, computed (isolated molecules, molecules kept rigid in the shapes that they have in contact, zero with the same shapes far apart, machine-learned potential, ±0.004 eV)

distance (Å)	interaction energy (eV)
3.03	-0.058
3.23	-0.103
3.43	-0.114
3.63	-0.108
3.83	-0.095
4.13	-0.074
4.43	-0.056
4.93	-0.035
5.43	-0.022
6.43	-0.010
7.43	-0.005
9.43	-0.002